Bond dissociation enthalpy by substituent, computed (isolated molecules, 298.15 K, ±0.5 kcal/mol):

substituent: molecule, product, bond dissociation enthalpy (kcal/mol)
- fluoro: CN(CF)C(=O)CCN, CN(CF)C(=O)[CH]CN + [H], 95.6
- carbamoyl: CN(CC(N)=O)C(=O)CCN, CN(CC(N)=O)C(=O)[CH]CN + [H], 95.6
- acetoxy: CC(=O)OCN(C)C(=O)CCN, CC(=O)OCN(C)C(=O)[CH]CN + [H], 95.6
- methylsulfonyl: CN(CS(C)(=O)=O)C(=O)CCN, CN(CS(C)(=O)=O)C(=O)[CH]CN + [H], 95.7
- mercapto: CN(CS)C(=O)CCN, CN(CS)C(=O)[CH]CN + [H], 95.7
- carboxy: CN(CC(=O)O)C(=O)CCN, CN(CC(=O)O)C(=O)[CH]CN + [H], 95.7
- methoxy: COCN(C)C(=O)CCN, COCN(C)C(=O)[CH]CN + [H], 95.8
- nitro: CN(C[N+](=O)[O-])C(=O)CCN, CN(C[N+](=O)[O-])C(=O)[CH]CN + [H], 95.8
- chloro: CN(CCl)C(=O)CCN, CN(CCl)C(=O)[CH]CN + [H], 95.9
- tert-butyl: CN(CC(C)(C)C)C(=O)CCN, CN(CC(C)(C)C)C(=O)[CH]CN + [H], 96.0
- acetyl: CC(=O)CN(C)C(=O)CCN, CC(=O)CN(C)C(=O)[CH]CN + [H], 96.0
- hydroxy: CN(CO)C(=O)CCN, CN(CO)C(=O)[CH]CN + [H], 96.0
- isopropyl: CC(C)CN(C)C(=O)CCN, CC(C)CN(C)C(=O)[CH]CN + [H], 96.1
- amino: CN(CN)C(=O)CCN, CN(CN)C(=O)[CH]CN + [H], 96.1
- benzyl: CN(CCc1ccccc1)C(=O)CCN, CN(CCc1ccccc1)C(=O)[CH]CN + [H], 96.1
- trifluoromethyl: CN(CC(F)(F)F)C(=O)CCN, CN(CC(F)(F)F)C(=O)[CH]CN + [H], 96.2
- aminomethyl: CN(CCN)C(=O)CCN, CN(CCN)C(=O)[CH]CN + [H], 96.2
- ethyl: CCCN(C)C(=O)CCN, CCCN(C)C(=O)[CH]CN + [H], 96.2
- H: CN(C)C(=O)CCN, CN(C)C(=O)[CH]CN + [H], 96.2
- formyl: CN(CC=O)C(=O)CCN, CN(CC=O)C(=O)[CH]CN + [H], 96.3
- allyl: C=CCCN(C)C(=O)CCN, C=CCCN(C)C(=O)[CH]CN + [H], 96.5
- dimethylamino: CN(C)CN(C)C(=O)CCN, CN(C)CN(C)C(=O)[CH]CN + [H], 96.5
- vinyl: C=CCN(C)C(=O)CCN, C=CCN(C)C(=O)[CH]CN + [H], 96.6
- acetamido: CC(=O)NCN(C)C(=O)CCN, CC(=O)NCN(C)C(=O)[CH]CN + [H], 96.7
- trimethylsilyl: CN(C[Si](C)(C)C)C(=O)CCN, CN(C[Si](C)(C)C)C(=O)[CH]CN + [H], 96.8
- bromo: CN(CBr)C(=O)CCN, CN(CBr)C(=O)[CH]CN + [H], 96.9
- methylthio: CSCN(C)C(=O)CCN, CSCN(C)C(=O)[CH]CN + [H], 96.9
- methyl: CCN(C)C(=O)CCN, CCN(C)C(=O)[CH]CN + [H], 97.0
- cyclopropyl: CN(CC1CC1)C(=O)CCN, CN(CC1CC1)C(=O)[CH]CN + [H], 97.0
- phenyl: CN(Cc1ccccc1)C(=O)CCN, CN(Cc1ccccc1)C(=O)[CH]CN + [H], 97.0
- cyano: CN(CC#N)C(=O)CCN, CN(CC#N)C(=O)[CH]CN + [H], 97.2
- ethynyl: C#CCN(C)C(=O)CCN, C#CCN(C)C(=O)[CH]CN + [H], 97.2
- methoxycarbonyl: COC(=O)CN(C)C(=O)CCN, COC(=O)CN(C)C(=O)[CH]CN + [H], 97.5
- hydroxymethyl: CN(CCO)C(=O)CCN, CN(CCO)C(=O)[CH]CN + [H], 98.1

- tert-butyl: C=CCN(C=O)CC(C)(C)C, [CH2]C=C + CC(C)(C)C[N]C=O, 77.8
- H: C=CCN(C)C=O, [CH2]C=C + C[N]C=O, 78.7
- hydroxymethyl: C=CCN(C=O)CCO, [CH2]C=C + O=C[N]CCO, 78.8
- propargyl: C#CCCN(C=O)CC=C, C#CCC[N]C=O + [CH2]C=C, 79.8
- 2-furyl: C=CCN(C=O)Cc1ccco1, [CH2]C=C + O=C[N]Cc1ccco1, 80.4
- difluoromethyl: C=CCN(C=O)CC(F)F, [CH2]C=C + O=C[N]CC(F)F, 82.0
- fluoro: C=CCN(C=O)CF, [CH2]C=C + O=C[N]CF, 82.2